Calculated isomers (isolated molecules, 298.15 K)

**C6H11NOS (±0.8 kJ/mol)**

isomer: relative enthalpy (kJ/mol)
- C=C(/C=C/CN)[S@](C)=O: 0.0
- C=C(/C=C\CN)[S@](C)=O: 8.2

**C5H5BrO3 (±1.7 kJ/mol)**

- O=C[C@H]1C[C@@H](Br)C(=O)O1: 0.0
- O=C[C@H](Br)/C=C\C(=O)O: 12.9
- O=CC(=O)CCC(=O)Br: 18.8
- O=C[C@H](/C=C\Br)C(=O)O: 26.8
- O=C(Br)CC(=O)[C@H]1CO1: 113.4

**C8H14ClNO (±2 kJ/mol)**

- NC(=O)[C@H](CCCl)CC1CC1: 0.0
- CC(=O)N[C@H](Cl)CC1CCC1: 5.2
- CC(=O)N[C@H](Cl)CCC1CC1: 12.8

**C5H9NO4 (±0.8 kJ/mol)**

- CC(=O)N[C@H](O)[C@H](O)C=O: 0.0
- CC(=O)N[C@H](O)[C@@H](O)C=O: 1.4

**C5H7NO4 (±0.8 kJ/mol)**

- COC(=O)/C=C(\C)[N+](=O)[O-]: 0.0
- COC(=O)/C=C(/C)[N+](=O)[O-]: 15.6

**C13H11F3OS (±1.2 kJ/mol)**

- C=C/C=C(/C(=O)SC)c1ccc(C(F)(F)F)cc1: 0.0
- C=C/C=C(\C(=O)SC)c1ccc(C(F)(F)F)cc1: 8.0

**C16H16O (±1.1 kJ/mol)**

- C=C[C@H]1C[C@@H]1COc1ccc2ccccc2c1: 0.0
- C=C[C@H]1C[C@H]1COc1ccc2ccccc2c1: 0.5

**C6H6ClFN2 (±1.9 kJ/mol)**

- NCc1ccnc(F)c1Cl: 0.0
- NNc1ccc(Cl)cc1F: 85.3